Computed reaction thermochemistry (isolated molecules, 298.15 K, from a machine-learned potential, ±3 kJ/mol):

reaction: ΔH (kJ/mol); ΔG (kJ/mol)
CC(C)c1ccccc1[N+](=O)[O-] + O[N+](=O)[O-] -> CC(C)c1cc([N+](=O)[O-])ccc1[N+](=O)[O-] + O: -119.6; -114.0
CC(C)c1ccccc1[N+](=O)[O-] + ClCl -> CC(C)(Cl)c1ccccc1[N+](=O)[O-] + Cl: -111.4; -106.8